Bond lengths and angles (computed, gas phase, atoms numbered as in the SMILES, hydrogens last)

C[P@](n1nnnc1Cl)[C@@](C#Cc1cc(Br)cnn1)(NN)C(=O)O:

bond	length (Å)
C1-P2	1.822
P2-N3	1.764
N3:N4	1.364
N4:N5	1.284
N5:N6	1.363
N6:C7	1.306
C7-Cl8	1.689
P2-C9	1.898
C9-C10	1.453
C10#C11	1.207
C11-C12	1.430
C12:C13	1.401
C13:C14	1.373
C14-Br15	1.874
C14:C16	1.394
C16:N17	1.330
N17:N18	1.327
C9-N19	1.465
N19-N20	1.423
C9-C21	1.526
C21=O22	1.203
C21-O23	1.336
C7:N3	1.351
N18:C12	1.339

angle	value (degrees)
C1-P2-N3	97.6
C1-P2-C9	101.2
N3-P2-C9	99.4
P2-N3-N4	125.1
P2-N3-C7	128.8
N4-N3-C7	105.9
N3-N4-N5	107.2
N4-N5-N6	111.5
N5-N6-C7	104.7
N6-C7-Cl8	125.5
N6-C7-N3	110.8
Cl8-C7-N3	123.7
P2-C9-C10	105.6
P2-C9-N19	101.3

CS(=O)(=O)C#C[C@H]1[C@H]2CCSC[C@H]12:

bond	length (Å)
C1-S2	1.760
S2=O3	1.428
S2=O4	1.427
S2-C5	1.711
C5#C6	1.210
C6-C7	1.433
C7-C8	1.519
C8-C9	1.498
C9-C10	1.549
C10-S11	1.843
S11-C12	1.849
C12-C13	1.494
C13-C7	1.525
C13-C8	1.487

angle	value (degrees)
C1-S2-O3	108.5
C1-S2-O4	108.4
C1-S2-C5	102.1
O3-S2-O4	120.5
O3-S2-C5	107.7
O4-S2-C5	108.1
S2-C5-C6	177.9
C5-C6-C7	177.5
C6-C7-C8	120.9
C6-C7-C13	115.9
C8-C7-C13	58.5
C7-C8-C9	138.7
C7-C8-C13	61.0
C9-C8-C13	111.4

CS(=O)(=O)C#C[C@@H]1[C@@H]2CCSC[C@H]12:

bond	length (Å)
C1-S2	1.760
S2=O3	1.429
S2=O4	1.427
S2-C5	1.709
C5#C6	1.211
C6-C7	1.428
C7-C8	1.520
C8-C9	1.514
C9-C10	1.528
C10-S11	1.804
S11-C12	1.807
C12-C13	1.514
C13-C7	1.528
C13-C8	1.498

angle	value (degrees)
C1-S2-O3	108.6
C1-S2-O4	108.4
C1-S2-C5	102.3
O3-S2-O4	120.5
O3-S2-C5	106.9
O4-S2-C5	108.7
S2-C5-C6	174.3
C5-C6-C7	178.3
C6-C7-C8	119.4
C6-C7-C13	119.4
C8-C7-C13	58.9
C7-C8-C9	123.0
C7-C8-C13	60.8
C9-C8-C13	122.5

CS(=O)(=O)C#CNS(=O)(=O)c1cncnc1:

bond	length (Å)
C1-S2	1.758
S2=O3	1.426
S2=O4	1.428
S2-C5	1.710
C5#C6	1.209
C6-N7	1.338
N7-S8	1.677
S8=O9	1.417
S8=O10	1.420
S8-C11	1.750
C11:C12	1.390
C12:N13	1.331
N13:C14	1.335
C14:N15	1.334
N15:C16	1.331
C16:C11	1.393

angle	value (degrees)
C1-S2-O3	108.7
C1-S2-O4	108.6
C1-S2-C5	102.8
O3-S2-O4	121.0
O3-S2-C5	107.9
O4-S2-C5	106.4
S2-C5-C6	172.8
C5-C6-N7	174.3
C6-N7-S8	118.8
N7-S8-O9	106.2
N7-S8-O10	103.9
N7-S8-C11	104.2
O9-S8-O10	123.8
O9-S8-C11	108.0